Reaction enthalpies from bond strengths, computed (isolated molecules, 298.15 K, bond dissociation enthalpies in kJ/mol, ±2 kJ/mol)

CN(C)CC(O)CN(C)C + ammonia, N → hydroxylamine, NO + CN(C)CCCN(C)C: ΔH 175.9 kJ/mol
  broken: O-C in CN(C)CC(O)CN(C)C 405.9, N-H in ammonia, N 448.6
  formed: O-N in hydroxylamine, NO 265.9, C-H in CN(C)CCCN(C)C 412.7